**Conformers (computed, gas phase, atoms numbered as in the SMILES, hydrogens last, ±0.4 kJ/mol)**

**c1coc([C@H]2CC[C@H](C3CC3)C2)c1**

conformer,shape,relative energy (kJ/mol)
1,O3-C4-C5-C6 -62°; C7-C8-C9-C10 87°,0.00
2,O3-C4-C5-C6 -61°; C7-C8-C9-C10 85°,0.34
3,O3-C4-C5-C6 -178°; C7-C8-C9-C10 86°,0.54
4,O3-C4-C5-C6 64°; C7-C8-C9-C10 87°,1.48
5,O3-C4-C5-C6 -58°; C7-C8-C9-C10 155°,1.62

**CC(=O)O[C@H]1CC[C@H](Oc2ccccc2)C1=O**

conformer,shape,relative energy (kJ/mol)
1,C1-C2-O4-C5 -179°; C2-O4-C5-C6 -74°; C7-C8-O9-C10 155°; C8-O9-C10-C11 -165°,0.00
2,C1-C2-O4-C5 -176°; C2-O4-C5-C6 -72°; C7-C8-O9-C10 82°; C8-O9-C10-C11 -2°,4.89
3,C1-C2-O4-C5 179°; C2-O4-C5-C6 85°; C7-C8-O9-C10 150°; C8-O9-C10-C11 24°,7.84
4,C1-C2-O4-C5 179°; C2-O4-C5-C6 85°; C7-C8-O9-C10 168°; C8-O9-C10-C11 -168°,9.64
5,C1-C2-O4-C5 174°; C2-O4-C5-C6 151°; C7-C8-O9-C10 79°; C8-O9-C10-C11 -180°,10.89

**CC(=O)O[C@H]1CC[C@@H](Oc2ccccc2)C1=O**

conformer,shape,relative energy (kJ/mol)
1,C1-C2-O4-C5 179°; C2-O4-C5-C6 85°; C7-C8-O9-C10 -160°; C8-O9-C10-C11 -17°,0.00
2,C1-C2-O4-C5 173°; C2-O4-C5-C6 156°; C7-C8-O9-C10 -157°; C8-O9-C10-C11 162°,0.07
3,C1-C2-O4-C5 174°; C2-O4-C5-C6 157°; C7-C8-O9-C10 -77°; C8-O9-C10-C11 178°,1.65
4,C1-C2-O4-C5 -177°; C2-O4-C5-C6 -73°; C7-C8-O9-C10 -166°; C8-O9-C10-C11 169°,3.08
5,C1-C2-O4-C5 179°; C2-O4-C5-C6 85°; C7-C8-O9-C10 -155°; C8-O9-C10-C11 -16°,3.42

**CC(C)(C)[C@H](O)C(=O)COC(F)(F)F**

conformer,shape,relative energy (kJ/mol)
1,C1-C2-C5-O6 63°; C2-C5-O6-H25 -103°; C2-C5-C7-O8 100°; C5-C7-C9-O10 -22°; C7-C9-O10-C11 174°; hydrogen bond O6-H···O8 2.02 Å,0.00
2,C1-C2-C5-O6 -56°; C2-C5-O6-H25 -103°; C2-C5-C7-O8 100°; C5-C7-C9-O10 -21°; C7-C9-O10-C11 -91°; hydrogen bond O6-H···O8 2.02 Å,1.20
3,C1-C2-C5-O6 60°; C2-C5-O6-H25 -97°; C2-C5-C7-O8 92°; C5-C7-C9-O10 174°; C7-C9-O10-C11 -93°; hydrogen bond O6-H···O8 2.12 Å,3.85
4,C1-C2-C5-O6 58°; C2-C5-O6-H25 -95°; C2-C5-C7-O8 91°; C5-C7-C9-O10 169°; C7-C9-O10-C11 -174°; hydrogen bond O6-H···O8 2.13 Å,6.07
5,C1-C2-C5-O6 -167°; C2-C5-O6-H25 -127°; C2-C5-C7-O8 120°; C5-C7-C9-O10 -156°; C7-C9-O10-C11 -174°; hydrogen bond O6-H···O8 1.94 Å,7.93